Conformers of COC(=O)CC(=O)N(C)CCN (computed, isolated molecules, atoms numbered as in the SMILES, hydrogens last, machine-learned potential, ±0.1 kcal/mol)

conformer,shape,ΔE (kcal/mol)
1,C1-O2-C3-O4 -1°; O2-C3-C5-C6 -170°; C3-C5-C6-O7 103°; C5-C6-N8-C9 8°; C6-N8-C10-C11 -97°,0.00
2,C1-O2-C3-O4 1°; O2-C3-C5-C6 -30°; C3-C5-C6-O7 116°; C5-C6-N8-C9 7°; C6-N8-C10-C11 -97°,0.67
3,C1-O2-C3-O4 1°; O2-C3-C5-C6 125°; C3-C5-C6-O7 -60°; C5-C6-N8-C9 -176°; C6-N8-C10-C11 -101°; hydrogen bond N12-H···O4 2.20 Å,1.12
4,C1-O2-C3-O4 0°; O2-C3-C5-C6 165°; C3-C5-C6-O7 -106°; C5-C6-N8-C9 -6°; C6-N8-C10-C11 -104°,1.75
5,C1-O2-C3-O4 0°; O2-C3-C5-C6 163°; C3-C5-C6-O7 -102°; C5-C6-N8-C9 -12°; C6-N8-C10-C11 82°,2.23